Reaction enthalpies from bond strengths, calculated (gas phase, 298.15 K, bond dissociation enthalpies in kJ/mol, from a machine-learned potential, ±2 kJ/mol)

COC(CC=O)=NC[N+](=O)[O-] + C (methane) → CCN=C(CC=O)OC + O=[NH+][O-]: ΔH 25 kJ/mol
  broken: C-N in COC(CC=O)=NC[N+](=O)[O-] 212, C-H in C (methane) 438
  formed: C-C in CCN=C(CC=O)OC 331, N-H in O=[NH+][O-] 294